Computed conformers (isolated molecules, atoms numbered as in the SMILES, hydrogens last, ±0.4 kJ/mol)

CC(C)[C@@H]1CC[C@@H]2N[C@H](CN3CN[C@@H]4CCCC[C@H]4C3)[C@@H]2C1

| conformer | shape | relative energy (kJ/mol) |
| --- | --- | --- |
| 1 | C1-C2-C4-C5 179°; N8-C9-C10-N11 55°; C9-C10-N11-C12 69° | 0.00 |
| 2 | C1-C2-C4-C5 -57°; N8-C9-C10-N11 53°; C9-C10-N11-C12 69° | 0.04 |
| 3 | C1-C2-C4-C5 -179°; N8-C9-C10-N11 -178°; C9-C10-N11-C12 160° | 2.03 |
| 4 | C1-C2-C4-C5 -56°; N8-C9-C10-N11 81°; C9-C10-N11-C12 -61° | 9.46 |
| 5 | C1-C2-C4-C5 -175°; N8-C9-C10-N11 161°; C9-C10-N11-C12 70° | 15.29 |

CC(C)[C@@H]1CC[C@@H]2N[C@H](CN3CN[C@H]4CCCC[C@@H]4C3)[C@@H]2C1

| conformer | shape | relative energy (kJ/mol) |
| --- | --- | --- |
| 1 | C1-C2-C4-C5 55°; N8-C9-C10-N11 164°; C9-C10-N11-C12 69° | 0.00 |
| 2 | C1-C2-C4-C5 61°; N8-C9-C10-N11 46°; C9-C10-N11-C12 -178° | 2.07 |
| 3 | C1-C2-C4-C5 -68°; N8-C9-C10-N11 -171°; C9-C10-N11-C12 155° | 2.15 |
| 4 | C1-C2-C4-C5 54°; N8-C9-C10-N11 75°; C9-C10-N11-C12 -60° | 4.51 |
| 5 | C1-C2-C4-C5 -175°; N8-C9-C10-N11 -57°; C9-C10-N11-C12 82° | 8.69 |

C[S@@](=O)[C@@H](NC(F)(F)F)C(=O)O

| conformer | shape | relative energy (kJ/mol) |
| --- | --- | --- |
| 1 | C1-S2-C4-N5 68°; S2-C4-N5-C6 -125°; C4-N5-C6-F7 -55°; S2-C4-C10-O11 -130°; C4-C10-O12-H18 -13°; hydrogen bond N5-H···O11 2.14 Å; hydrogen bond O12-H···O3 1.75 Å | 0.00 |
| 2 | C1-S2-C4-N5 -83°; S2-C4-N5-C6 -137°; C4-N5-C6-F7 177°; S2-C4-C10-O11 65°; C4-C10-O12-H18 -4°; hydrogen bond N5-H···O3 1.94 Å; hydrogen bond O12-H···N5 2.04 Å | 9.92 |
| 3 | C1-S2-C4-N5 -171°; S2-C4-N5-C6 -85°; C4-N5-C6-F7 58°; S2-C4-C10-O11 131°; C4-C10-O12-H18 15°; hydrogen bond O12-H···O3 1.74 Å | 14.65 |
| 4 | C1-S2-C4-N5 179°; S2-C4-N5-C6 -156°; C4-N5-C6-F7 -53°; S2-C4-C10-O11 84°; C4-C10-O12-H18 177° | 17.09 |
| 5 | C1-S2-C4-N5 68°; S2-C4-N5-C6 51°; C4-N5-C6-F7 37°; S2-C4-C10-O11 -149°; C4-C10-O12-H18 -5°; hydrogen bond O12-H···O3 1.72 Å | 20.86 |

C[S@@](=O)[C@H](NC(F)(F)F)C(=O)O

| conformer | shape | relative energy (kJ/mol) |
| --- | --- | --- |
| 1 | C1-S2-C4-N5 66°; S2-C4-N5-C6 101°; C4-N5-C6-F7 58°; S2-C4-C10-O11 133°; C4-C10-O12-H18 13°; hydrogen bond N5-H···O11 2.09 Å; hydrogen bond O12-H···O3 1.69 Å | 0.00 |
| 2 | C1-S2-C4-N5 -57°; S2-C4-N5-C6 139°; C4-N5-C6-F7 -65°; S2-C4-C10-O11 113°; C4-C10-O12-H18 177° | 20.32 |
| 3 | C1-S2-C4-N5 -147°; S2-C4-N5-C6 147°; C4-N5-C6-F7 62°; S2-C4-C10-O11 -74°; C4-C10-O12-H18 4°; hydrogen bond N5-H···O3 2.04 Å; hydrogen bond O12-H···N5 2.07 Å | 20.78 |
| 4 | C1-S2-C4-N5 57°; S2-C4-N5-C6 134°; C4-N5-C6-F7 175°; S2-C4-C10-O11 93°; C4-C10-O12-H18 175° | 22.37 |

NNC(=O)c1nnc(N)cc1[N+](=O)[O-]

| conformer | shape | relative energy (kJ/mol) |
| --- | --- | --- |
| 1 | H15-N1-N2-C3 78°; N1-N2-C3-O4 -8°; N2-C3-C5-N6 -20°; N7-C8-N9-H18 -158°; C10-C11-N12-O13 111° | 0.00 |
| 2 | H15-N1-N2-C3 54°; N1-N2-C3-O4 177°; N2-C3-C5-N6 -52°; N7-C8-N9-H18 -157°; C10-C11-N12-O13 137° | 18.27 |
| 3 | H15-N1-N2-C3 55°; N1-N2-C3-O4 176°; N2-C3-C5-N6 -53°; N7-C8-N9-H18 159°; C10-C11-N12-O13 139° | 18.99 |

C[Si](C)(C)c1cc([C@@H](O)Cl)ncn1

| conformer | shape | relative energy (kJ/mol) |
| --- | --- | --- |
| 1 | C1-Si2-C5-C6 122°; C6-C7-C8-O9 162°; C7-C8-O9-H25 25°; hydrogen bond O9-H···N11 2.03 Å | 0.00 |
| 2 | C1-Si2-C5-C6 -120°; C6-C7-C8-O9 -32°; C7-C8-O9-H25 -180° | 12.33 |
| 3 | C1-Si2-C5-C6 117°; C6-C7-C8-O9 -62°; C7-C8-O9-H25 -73° | 27.08 |
| 4 | C1-Si2-C5-C6 180°; C6-C7-C8-O9 -61°; C7-C8-O9-H25 -72° | 30.97 |